Conformers, computed (gas phase, atoms numbered as in the SMILES, hydrogens last, machine-learned potential, ±0.004 eV):

CP(C)/N=C/C=C\Cl:

conformer,shape,relative energy (eV)
1,C1-P2-N4-C5 30°; N4-C5-C6-C7 178°,0.000
2,C1-P2-N4-C5 -130°; N4-C5-C6-C7 -180°,0.038
3,C1-P2-N4-C5 -140°; N4-C5-C6-C7 -10°,0.224

CP(C)/N=C\C=C/Cl:

conformer,shape,relative energy (eV)
1,C1-P2-N4-C5 77°; N4-C5-C6-C7 -170°,0.000
2,C1-P2-N4-C5 -132°; N4-C5-C6-C7 -180°,0.032

CO/C(=N/c1ccnnc1)[C@H]1CSc2nnsc2C1:

conformer,shape,relative energy (eV)
1,C1-O2-C3-N4 2°; C3-N4-C5-C6 -109°; O2-C3-C11-C12 -53°,0.000
2,C1-O2-C3-N4 1°; C3-N4-C5-C6 -94°; O2-C3-C11-C12 -53°,0.001
3,C1-O2-C3-N4 -2°; C3-N4-C5-C6 -112°; O2-C3-C11-C12 -108°,0.002
4,C1-O2-C3-N4 1°; C3-N4-C5-C6 -82°; O2-C3-C11-C12 -41°,0.005
5,C1-O2-C3-N4 -1°; C3-N4-C5-C6 112°; O2-C3-C11-C12 -59°,0.008

CCc1ncc(OC(C)=O)cn1:

conformer,shape,relative energy (eV)
1,C1-C2-C3-N4 92°; C5-C6-O7-C8 -124°; C6-O7-C8-C9 180°,0.000
2,C1-C2-C3-N4 -85°; C5-C6-O7-C8 -57°; C6-O7-C8-C9 -178°,0.001
3,C1-C2-C3-N4 -89°; C5-C6-O7-C8 -92°; C6-O7-C8-C9 -1°,0.204
4,C1-C2-C3-N4 -88°; C5-C6-O7-C8 92°; C6-O7-C8-C9 0°,0.205

O=C(O)[C@H]1CSCS1:

conformer,shape,relative energy (eV)
1,O1-C2-O3-H9 -2°; O1-C2-C4-C5 -17°,0.000
2,O1-C2-O3-H9 -177°; O1-C2-C4-C5 55°,0.014
3,O1-C2-O3-H9 1°; O1-C2-C4-C5 -110°,0.027
4,O1-C2-O3-H9 2°; O1-C2-C4-C5 141°,0.048

N#C[C@H]1OCC[C@H](O)[C@@H]1NOC(F)F:

conformer,shape,relative energy (eV)
1,C6-C7-O8-H21 -81°; C7-C9-N10-O11 171°; C9-N10-O11-C12 -112°; N10-O11-C12-F13 72°; C2 on C3 axial; O8 on C7 equatorial; N10 on C9 axial,0.000
2,C6-C7-O8-H21 69°; C7-C9-N10-O11 178°; C9-N10-O11-C12 -121°; N10-O11-C12-F13 -60°; C2 on C3 axial; O8 on C7 equatorial; N10 on C9 axial,0.150
3,C6-C7-O8-H21 142°; C7-C9-N10-O11 -67°; C9-N10-O11-C12 -128°; N10-O11-C12-F13 74°; C2 on C3 axial; O8 on C7 equatorial; N10 on C9 axial; hydrogen bond N10-H···O8 2.28 Å,0.186
4,C6-C7-O8-H21 162°; C7-C9-N10-O11 52°; C9-N10-O11-C12 112°; N10-O11-C12-F13 169°; hydrogen bond O8-H···O11 2.22 Å,0.211
5,C6-C7-O8-H21 -54°; C7-C9-N10-O11 66°; C9-N10-O11-C12 113°; N10-O11-C12-F13 -74°; hydrogen bond O8-H···O4 2.10 Å,0.219